# Reaction energies, calculated (isolated molecules, 298.15 K, machine-learned potential, ±3 kJ/mol)

reaction,type,heat of reaction (kJ/mol)
COC(=O)C(CS(C)=O)C(=O)O + water (O) = COC(=O)C(C=O)CS(C)=O + hydrogen peroxide (OO),reverse of the oxidation of the C(=O)-H group with hydrogen peroxide,370.3
COC(=O)C(C=O)CS(=O)CCl + hydrogen chloride (Cl) = COC(=O)C(C=O)CS(C)=O + chlorine (ClCl),reverse of the chlorination of a saturated carbon,106.9
COC(=O)C(C=NO)CS(C)=O + water (O) = COC(=O)C(C=O)CS(C)=O + hydroxylamine (NO),reverse of the oxime formation,49.9
COC(=O)C(CS(C)=O)C(O)C#N = COC(=O)C(C=O)CS(C)=O + hydrogen cyanide (C#N),reverse of the addition of hydrogen cyanide to the carbonyl group,68.3
COC(=O)CC(Cl)(C=O)c1ccco1 + hydrogen chloride (Cl) = COC(=O)CC(C=O)c1ccco1 + chlorine (ClCl),reverse of the chlorination of a saturated carbon,109.0
acetaldehyde (CC=O) + COC(=O)CCc1ccco1 = COC(=O)CC(C=O)c1ccco1 + methane (C),reverse of the exchange of groups with methane,-11.7
methanol (CO) + O=CC(CC(=O)O)c1ccco1 = COC(=O)CC(C=O)c1ccco1 + water (O),reverse of the hydrolysis of the C(=O)-O bond,-20.1
COC(=O)CC(C=O)c1ccc([N+](=O)[O-])o1 + water (O) = COC(=O)CC(C=O)c1ccco1 + nitric acid (O[N+](=O)[O-]),reverse of the nitration of the aromatic ring with nitric acid,103.7
COC(C=O)Cc1ccc(F)cc1[N+](=O)[O-] + water (O) = COC(C=O)Cc1ccc(F)cc1 + nitric acid (O[N+](=O)[O-]),reverse of the nitration of the aromatic ring with nitric acid,112.2
COC(C=O)Cc1ccc(F)c(Cl)c1 + hydrogen chloride (Cl) = COC(C=O)Cc1ccc(F)cc1 + chlorine (ClCl),reverse of the chlorination of the aromatic ring,111.5
CCc1ccc(F)cc1 + COCC=O = COC(C=O)Cc1ccc(F)cc1 + methane (C),reverse of the exchange of groups with methane,-26.7
COC(Cc1ccc(F)cc1)C(O)C#N = COC(C=O)Cc1ccc(F)cc1 + hydrogen cyanide (C#N),reverse of the addition of hydrogen cyanide to the carbonyl group,67.4